Distorted molecules: computed positions (Å), displacements from the relaxed shape (Å), forces (kJ/mol/Å, ±0.9) and work on the way back, half of force times distance (kJ/mol); atoms in the order of the SMILES, hydrogens last

N#CCC(=O)CF:

11
positions, displacements, forces, work
N 2.918 -0.388 1.558 0.004 -0.015 0.004 1941.8 228.8 831.3 -3.8
C 1.976 -0.499 1.154 0.078 0.003 0.134 -2322.4 -289.3 -959.7 155.3
C 0.456 -0.711 0.408 -0.163 -0.018 0.060 650.9 191.2 -155.0 59.4
C 0.000 0.661 -0.078 0.036 0.036 -0.049 -95.8 -4.3 165.2 5.8
O 0.501 1.720 0.248 0.060 0.016 0.042 -57.4 -115.1 -97.8 4.7
C -1.368 0.548 -0.828 0.001 0.019 -0.084 10.9 -155.5 481.5 21.7
F -1.765 -0.814 -0.912 -0.007 -0.028 -0.010 41.2 148.6 -25.6 2.1
H -0.232 -1.262 0.936 -0.170 -0.006 -0.050 -121.8 -109.7 126.7 -7.5
H 0.804 -1.227 -0.539 0.051 0.066 0.013 -73.5 6.9 107.7 0.9
H -1.188 0.976 -1.707 0.091 -0.016 0.018 -14.6 139.8 -380.8 5.2
H -2.090 1.085 -0.162 0.032 0.030 -0.001 40.7 -41.6 -93.5 -0.1

Sum of the work: 243.8 kJ/mol. Energy above the relaxed shape: 241.1 kJ/mol

CO/C(Cc1cccs1)=N/CF:

22
positions, displacements, forces, work
C -3.116 0.665 1.257 0.000 0.000 0.000 0.2 -1.2 -2.1 0.0
O -2.398 0.418 0.048 0.000 0.000 0.000 -2.0 4.0 2.0 0.0
C -1.303 -0.352 0.163 0.000 0.000 0.000 4.9 -3.7 -5.1 0.0
C -0.594 -0.451 -1.168 0.000 0.000 0.000 7.3 -19.7 0.2 0.0
C 0.710 0.291 -1.135 0.000 0.000 0.000 -118.9 -148.7 -14.8 0.0
C 1.975 -0.223 -1.193 0.000 0.000 0.000 -83.8 -207.3 -17.4 0.0
C 2.985 0.777 -1.114 0.000 0.000 0.000 485.4 -1041.8 -102.2 0.0
C 2.306 1.751 -1.014 -0.158 -0.281 -0.022 289.5 1780.5 159.5 274.8
S 0.752 2.007 -0.979 0.000 0.000 0.000 -346.0 -62.7 -0.8 0.0
N -0.982 -0.836 1.291 0.000 0.000 0.000 -0.9 1.5 1.5 0.0
C 0.203 -1.598 1.476 0.000 0.000 0.000 0.3 -1.5 1.6 0.0
F 0.474 -2.500 0.443 0.000 0.000 0.000 -0.2 -0.9 1.3 0.0
H -3.954 1.289 0.971 0.000 0.000 0.000 -1.6 1.2 -0.5 0.0
H -2.481 1.174 1.977 0.000 0.000 0.000 1.0 0.6 1.4 0.0
H -3.458 -0.271 1.691 0.000 0.000 0.000 -0.5 -1.2 1.0 0.0
H -0.395 -1.492 -1.399 0.000 0.000 0.000 -4.9 -3.0 -0.2 0.0
H -1.254 -0.040 -1.929 0.000 0.000 0.000 -0.5 0.1 -0.7 0.0
H 2.167 -1.282 -1.278 0.000 0.000 0.000 -16.3 -11.2 -1.0 0.0
H 4.044 0.573 -1.146 0.000 0.000 0.000 -15.1 38.2 3.6 0.0
H 2.992 2.968 -0.917 0.000 0.000 0.000 -197.9 -324.2 -24.9 0.0
H 0.096 -2.200 2.375 0.000 0.000 0.000 0.0 1.2 -2.1 0.0
H 1.071 -0.942 1.557 0.000 0.000 0.000 0.0 -0.2 -0.1 0.0

Sum of the work: 274.8 kJ/mol. Energy above the relaxed shape: 304.2 kJ/mol

C=C(/C=C/P(C)C)[S@@](C)=O:

23
positions, displacements, forces, work
C 0.839 0.173 -3.139 -0.078 -0.093 0.112 201.2 358.6 -706.2 64.1
C 0.689 -0.166 -1.913 -0.019 -0.077 0.066 -60.6 6.3 41.9 -1.7
C 0.033 0.691 -1.010 -0.103 -0.098 -0.045 -36.5 295.9 211.3 17.4
C 0.162 0.419 0.296 0.066 -0.130 -0.059 -530.2 855.8 -306.9 64.1
P -0.395 1.536 1.424 0.254 -0.191 -0.093 -561.0 424.0 239.4 122.9
C -1.904 0.676 2.457 -0.138 0.109 0.050 1276.6 -433.6 -208.2 116.9
C 0.703 1.910 2.812 -0.002 0.111 0.053 26.0 -339.0 204.1 13.4
S 1.303 -1.675 -1.360 0.041 0.059 0.146 34.9 -384.6 -389.7 39.1
C -0.625 -2.455 -1.358 -0.238 -0.013 -0.009 459.9 -114.0 222.9 55.0
O 1.989 -2.381 -2.690 0.130 -0.028 0.021 -185.8 198.7 385.6 10.8
H 1.421 -0.366 -4.016 0.040 0.064 -0.080 -125.4 56.1 238.4 10.2
H 0.641 1.340 -3.509 0.004 0.089 0.089 -7.9 -310.9 121.6 8.4
H -0.359 1.759 -1.166 -0.079 0.040 0.175 36.2 -180.1 -76.8 11.8
H 0.605 -0.309 0.469 0.076 0.058 -0.285 681.9 -1159.5 331.5 55.0
H -1.396 -0.396 2.633 -0.152 -0.060 -0.095 -113.6 210.0 54.5 0.3
H -2.245 1.108 3.200 -0.072 0.040 -0.084 -234.7 413.5 705.5 12.9
H -2.560 0.457 1.872 0.037 0.166 0.112 -739.1 -202.5 -685.3 68.9
H 1.470 2.472 2.299 -0.075 0.113 -0.053 66.4 13.0 82.3 3.9
H 0.970 0.773 2.994 -0.077 -0.030 -0.053 75.3 208.0 21.4 6.6
H 0.365 2.246 3.917 0.019 -0.074 0.270 32.3 -26.5 -307.0 40.2
H -0.186 -3.458 -1.149 0.067 0.023 -0.090 -114.6 40.0 -27.3 2.2
H -1.000 -1.989 -0.471 -0.049 -0.087 0.120 -90.1 21.6 -10.6 -0.6
H -0.894 -2.297 -2.345 -0.026 0.077 -0.023 -91.0 49.0 -142.6 -4.7

Sum of the work: 716.8 kJ/mol. Energy above the relaxed shape: 704.1 kJ/mol